Bond strengths, computed (gas phase, 298.15 K, some bonds left out, ±0.5 kcal/mol)

CC(=O)c1ccnc(O)c1:

bond: radicals formed, bond dissociation enthalpy (kcal/mol)
- C-C: [CH3] (methyl radical) + O=[C]c1ccnc(O)c1, 86.1
- C-C: C[C]=O (acetyl radical) + Oc1c[c]ccn1, 96.3
- C-O: CC(=O)c1c[c]ncc1 + [OH] (hydroxyl radical), 115.2
- C-H: [CH2]C(=O)c1ccnc(O)c1 + [H] (hydrogen atom), 96.4
- C-H: CC(=O)c1[c]cnc(O)c1 + [H] (hydrogen atom), 114.4
- C-H: CC(=O)c1c[c]nc(O)c1 + [H] (hydrogen atom), 109.0
- O-H: CC(=O)c1ccnc([O])c1 + [H] (hydrogen atom), 97.3
- C-H: CC(=O)c1[c]c(O)ncc1 + [H] (hydrogen atom), 114.0

CC(=O)OCNC(=O)C(N)Cc1ccccc1:

- C-C: [CH3] (methyl radical) + NC(Cc1ccccc1)C(=O)NCO[C]=O, 94.5
- C-O: C[C]=O (acetyl radical) + NC(Cc1ccccc1)C(=O)NC[O], 100.1
- C-O: CC([O])=O + [CH2]NC(=O)C(N)Cc1ccccc1, 84.6
- C-N: [CH2]OC(C)=O + [NH]C(=O)C(N)Cc1ccccc1, 101.8
- C-N: CC(=O)OC[NH] + NC([C]=O)Cc1ccccc1, 100.3
- C-C: CC(=O)OCN[C]=O + N[CH]Cc1ccccc1, 83.8
- C-N: CC(=O)OCNC(=O)[CH]Cc1ccccc1 + [NH2] (amino radical), 83.6
- C-C: CC(=O)OCNC(=O)[CH]N + [CH2]c1ccccc1 (benzyl radical), 65.5
- C-C: [CH2]C(N)C(=O)NCOC(C)=O + [c]1ccccc1 (phenyl radical), 104.7
- C-H: [CH2]C(=O)OCNC(=O)C(N)Cc1ccccc1 + [H] (hydrogen atom), 99.9
- C-H: CC(=O)O[CH]NC(=O)C(N)Cc1ccccc1 + [H] (hydrogen atom), 98.0
- N-H: CC(=O)OC[N]C(=O)C(N)Cc1ccccc1 + [H] (hydrogen atom), 111.0
- C-H: CC(=O)OCNC(=O)[C](N)Cc1ccccc1 + [H] (hydrogen atom), 85.0
- N-H: CC(=O)OCNC(=O)C([NH])Cc1ccccc1 + [H] (hydrogen atom), 100.0
- C-H: CC(=O)OCNC(=O)C(N)[CH]c1ccccc1 + [H] (hydrogen atom), 91.9
- C-H: CC(=O)OCNC(=O)C(N)Cc1[c]cccc1 + [H] (hydrogen atom), 112.4
- C-H: CC(=O)OCNC(=O)C(N)Cc1c[c]ccc1 + [H] (hydrogen atom), 112.6
- C-H: CC(=O)OCNC(=O)C(N)Cc1cc[c]cc1 + [H] (hydrogen atom), 113.0

C=CC1CCN([N+](=O)[O-])C(=O)C1:

- C-C: [CH]=C (vinyl radical) + O=C1C[CH]CCN1[N+](=O)[O-], 100.1
- C-H: [CH]=CC1CCN([N+](=O)[O-])C(=O)C1 + [H] (hydrogen atom), 111.2
- C-H: C=[C]C1CCN([N+](=O)[O-])C(=O)C1 + [H] (hydrogen atom), 108.1
- C-H: C=C[C]1CCN([N+](=O)[O-])C(=O)C1 + [H] (hydrogen atom), 84.4
- C-H: C=CC1[CH]CN([N+](=O)[O-])C(=O)C1 + [H] (hydrogen atom), 101.4
- C-H: C=CC1C[CH]N([N+](=O)[O-])C(=O)C1 + [H] (hydrogen atom), 95.4
- C-H: C=CC1[CH]C(=O)N([N+](=O)[O-])CC1 + [H] (hydrogen atom), 94.4
- N-N: C=CC1CC[N]C(=O)C1 + O=[N+][O-], 44.8

C#CCCC(=S)OC:

- C-C: [C]#C + [CH2]CC(=S)OC, 125.3
- C-C: C#C[CH2] + [CH2]C(=S)OC, 67.7
- C-C: C#CC[CH2] + CO[C]=S, 90.1
- C-O: C#CCC[C]=S + C[O] (methoxy radical), 95.9
- C-O: C#CCCC([O])=S + [CH3] (methyl radical), 62.6
- C-H: [C]#CCCC(=S)OC + [H] (hydrogen atom), 133.3
- C-H: C#C[CH]CC(=S)OC + [H] (hydrogen atom), 89.6
- C-H: C#CC[CH]C(=S)OC + [H] (hydrogen atom), 88.3
- C-H: C#CCCC(=S)O[CH2] + [H] (hydrogen atom), 99.6

COC(=O)c1nc([N+](=O)[O-])co1:

- C-O: [CH3] (methyl radical) + [O]C(=O)c1nc([N+](=O)[O-])co1, 91.4
- C-O: C[O] (methoxy radical) + O=[C]c1nc([N+](=O)[O-])co1, 101.8
- C-C: CO[C]=O + O=[N+]([O-])c1co[c]n1, 109.5
- C-H: [CH2]OC(=O)c1nc([N+](=O)[O-])co1 + [H] (hydrogen atom), 99.9
- C-H: COC(=O)c1nc([N+](=O)[O-])[c]o1 + [H] (hydrogen atom), 124.0
- C-N: COC(=O)c1n[c]co1 + O=[N+][O-], 73.0

C=C(C)C(=O)C(=O)NC(C)=O:

- C-C: C=[C]C(=O)C(=O)NC(C)=O + [CH3] (methyl radical), 97.6
- C-C: C=C(C)[C]=O + CC(=O)N[C]=O, 76.6
- C-N: C=C(C)C(=O)[C]=O + CC([NH])=O, 98.8
- C-N: C=C(C)C(=O)C([NH])=O + C[C]=O (acetyl radical), 102.7
- C-C: C=C(C)C(=O)C(=O)N[C]=O + [CH3] (methyl radical), 91.0
- C-H: [CH]=C(C)C(=O)C(=O)NC(C)=O + [H] (hydrogen atom), 110.3
- C-H: [CH2]C(=C)C(=O)C(=O)NC(C)=O + [H] (hydrogen atom), 90.5
- N-H: C=C(C)C(=O)C(=O)[N]C(C)=O + [H] (hydrogen atom), 110.4
- C-H: [CH2]C(=O)NC(=O)C(=O)C(=C)C + [H] (hydrogen atom), 97.7